# Computed tautomeric equilibria (gas phase, 298.15 K, ±0.3 to 0.7 kcal/mol)

tautomer A,tautomer B,ΔH (A to B) (kcal/mol),ΔG (A to B) (kcal/mol),B at equilibrium (%)
O=C(CCC(=O)C(F)F)B(O)O,O=C(CC=C(O)B(O)O)C(F)F,3.0,3.0,<1
O=C(CCC(=O)C(F)F)B(O)O,O=C(CC=C(O)C(F)F)B(O)O,5.2,6.4,<1
O=C(CCC(=O)C(F)F)B(O)O,OB(O)C(O)=CCC(O)=C(F)F,19.2,19.6,<1
O=C(CCC(=O)C(F)F)B(O)O,OB(O)C(O)=CC=C(O)C(F)F,4.8,5.0,<1
CC#CC(C)=O,C=C(O)C#CC,10.2,10.7,<1
C=CC(O)C(N)=O,C=CC(O)C(=N)O,14.2,14.6,<1
C=CC(O)C(N)=O,C=CC(=O)C(N)O,12.9,12.8,<1
C=CC(O)C(N)=O,C=CC(O)=C(N)O,18.8,18.7,<1
CC(C)CC=CC(=O)CCc1ccccc1,CC(C)C=CC=C(O)CCc1ccccc1,7.2,7.6,<1
CC(C)CC=CC(=O)CCc1ccccc1,CC(C)C=CCC(O)=CCc1ccccc1,12.2,12.5,<1
CC(C)CC=CC(=O)CCc1ccccc1,CC(C)CC=CC(O)=CCc1ccccc1,8.8,9.0,<1
CC(C)CC=CC(=O)CCc1ccccc1,CC(C)C=CCC(=O)CCc1ccccc1,0.2,0.8,20
NCC(O)CC(N)=O,N=C(O)CC(O)CN,13.0,12.9,<1
NCC(O)CC(N)=O,NCC(O)C=C(N)O,20.0,20.3,<1
O=CC(=O)CCO,O=CC(O)=CCO,2.4,2.4,2
O=C(Cc1cccs1)NCC(F)(F)F,OC(Cc1cccs1)=NCC(F)(F)F,13.9,14.1,<1
O=C(Cc1cccs1)NCC(F)(F)F,OC(=Cc1cccs1)NCC(F)(F)F,21.0,21.4,<1
CP(C)C(=O)CC(=O)c1ccccc1,CP(C)C(=O)C=C(O)c1ccccc1,-2.5,-2.0,97
CP(C)C(=O)CC(=O)c1ccccc1,CP(C)C(O)=CC(=O)c1ccccc1,-2.1,-1.3,90
O=CC(O)(O)CCC(=O)O,O=CC(O)(O)CC=C(O)O,22.6,22.7,<1
O=C(CC1CC1)OO[N+](=O)[O-],O=[N+]([O-])OOC(O)=CC1CC1,21.2,21.0,<1
N=C(Cc1ccc(Cl)cc1)C(F)F,NC(Cc1ccc(Cl)cc1)=C(F)F,9.4,9.5,<1
N=C(Cc1ccc(Cl)cc1)C(F)F,NC(=Cc1ccc(Cl)cc1)C(F)F,-0.9,-0.8,79